Distorted molecules, calculated forces (hartree/bohr, ±0.00018) and positions (bohr). Atoms in the order of the SMILES, hydrogens last

# CC(C)C[C@@](N)(C#N)S(C)(=O)=O

Energy above the relaxed shape: 0.0129 hartree

{"atoms": ["C", "C", "C", "C", "C", "N", "C", "N", "S", "C", "O", "O", "H", "H", "H", "H", "H", "H", "H", "H", "H", "H", "H", "H", "H", "H"],
 "forces": [[0.0001, -0.0003, -0.001], [-0.0009, -0.0026, 0.0009], [0.0, -0.0001, -0.0003], [0.0125, 0.0128, -0.0107], [-0.0797, -0.0461, 0.0908], [0.0442, 0.0277, -0.0523], [0.0138, -0.0025, -0.0157], [-0.0008, -0.0023, 0.0015], [0.0014, 0.0063, -0.0092], [-0.003, 0.001, -0.0003], [0.0028, -0.0043, 0.0004], [0.0038, 0.0014, 0.0031], [-0.0002, -0.0001, -0.0002], [-0.0003, 0.0003, 0.0001], [-0.0001, 0.0, 0.0003], [0.0001, -0.0002, -0.0006], [0.0001, 0.0001, 0.0], [-0.0002, 0.0002, 0.0001], [0.0001, 0.0, 0.0001], [-0.0002, -0.0011, -0.0005], [0.0034, 0.0054, 0.0024], [0.001, 0.0017, -0.0046], [0.0012, 0.003, -0.004], [0.0001, -0.0005, 0.0], [0.0007, 0.0001, -0.0004], [-0.0001, -0.0002, 0.0001]],
 "positions": [[-3.096, -2.996, -3.53], [-1.752, -0.547, -2.828], [-3.644, 1.602, -2.545], [-0.197, -1.023, -0.435], [1.544, 1.284, 0.307], [2.842, 2.318, -1.568], [-0.051, 3.125, 1.8], [-1.202, 4.557, 2.986], [3.776, 0.032, 2.814], [2.05, -0.916, 5.502], [4.941, -2.147, 1.698], [5.294, 2.179, 3.474], [-4.148, -2.771, -5.284], [-1.762, -4.548, -3.775], [-4.438, -3.535, -2.059], [-0.444, -0.058, -4.346], [-4.893, 1.275, -0.935], [-2.717, 3.417, -2.278], [-4.813, 1.736, -4.235], [1.089, -2.6, -0.768], [-1.466, -1.575, 1.099], [3.86, 0.964, -2.458], [4.064, 3.629, -0.889], [1.001, 0.694, 6.229], [3.463, -1.53, 6.862], [0.816, -2.477, 5.003]]}

# C=C(C)c1ccc([S@@](C)=O)o1

Energy above the relaxed shape: 0.1378 hartree

{"atoms": ["C", "C", "C", "C", "C", "C", "C", "S", "C", "O", "O", "H", "H", "H", "H", "H", "H", "H", "H", "H", "H"],
 "forces": [[0.0001, -0.0021, 0.0002], [-0.0046, 0.0004, 0.0042], [-0.0003, 0.0021, 0.0004], [-0.0081, -0.0007, 0.0078], [-0.0337, 0.0216, 0.0304], [-0.0299, -0.0462, 0.0364], [0.1849, 0.1294, -0.1965], [-0.1151, 0.0103, 0.1013], [-0.0113, 0.0012, 0.0178], [0.0159, -0.0063, -0.0125], [0.0035, -0.11, 0.0074], [0.0001, -0.0002, -0.0001], [0.0003, -0.0002, -0.0003], [0.0001, -0.0001, 0.0], [0.0, 0.0, -0.0003], [-0.0001, -0.0006, 0.0002], [-0.001, 0.0014, 0.0007], [-0.0021, 0.0005, 0.0014], [-0.0001, 0.0005, -0.0023], [-0.0006, -0.0001, -0.0003], [0.0022, -0.001, 0.0041]],
 "positions": [[1.163, -4.836, -1.381], [1.802, -2.564, -2.296], [3.784, -2.221, -4.294], [0.599, -0.263, -1.413], [0.94, 2.214, -2.038], [-0.782, 3.657, -0.536], [-2.396, 1.419, 1.326], [-4.556, 2.376, 3.035], [-2.904, 1.246, 5.78], [-4.816, 5.144, 3.295], [-1.242, -0.457, 0.398], [2.082, -6.523, -2.068], [-0.276, -5.038, 0.051], [5.304, -1.002, -3.622], [2.985, -1.343, -5.977], [4.589, -4.033, -4.823], [2.264, 2.924, -3.408], [-1.086, 5.665, -0.498], [-1.282, 2.47, 6.102], [-2.322, -0.699, 5.446], [-4.221, 1.344, 7.352]]}